**Heats of reaction, computed (gas phase, 298.15 K, ±0.6 to 1.1 kcal/mol)**

reaction,ΔH (kcal/mol),ΔG (kcal/mol),log10 K
Nc1cccc(C=CCC(=O)O)c1 + CO = COC(=O)CC=Cc1cccc(N)c1 + O,-5.0,-3.6,2.6
Nc1cccc(C=CCC(=O)O)c1 + C=CC=C = Nc1cccc(C2CC=CCC2CC(=O)O)c1,-38.7,-23.3,17.0
Nc1cccc(C=CCC(=O)O)c1 + C = CCC=Cc1cccc(N)c1 + O=CO,9.1,7.0,-5.2
Nc1cccc(C=CCC(=O)O)c1 + Cl = Nc1cccc(C(Cl)CCC(=O)O)c1,-14.1,-2.5,1.8
COCNCC(N)=O + ClCl = COCNC(Cl)C(N)=O + Cl,-30.0,-29.3,21.4
COCNCC(N)=O + ClCl = NC(=O)CNCOCCl + Cl,-32.2,-31.3,22.9
COCNCC(N)=O + C = CCNCOC + NC=O,9.6,7.3,-5.4
COCNCC(N)=O + O = COCNCC(=O)O + N,2.2,2.5,-1.8
CCC(C)(OC)OC + ClCl = COC(C)(CCCl)OC + Cl,-28.1,-27.9,20.5
CCC(C)(OC)OC + C = CC + COC(C)(C)OC,2.3,1.6,-1.2
CCC(C)(OC)OC + ClCl = CCC(CCl)(OC)OC + Cl,-27.6,-26.8,19.7
CCC(C)(OC)OC + C = CC + CCC(OC)OC,6.4,4.9,-3.6
C=CC1SC1OC(=O)c1ccc(C(C)CC#N)nn1 + O = C=CC1SC1OC(=O)c1ccc(C(C)CC(N)=O)nn1,-17.2,-5.6,4.1
C=CC1SC1OC(=O)c1ccc(C(C)CC#N)nn1 + Br = CC(CC#N)c1ccc(C(=O)OC2SC2CCBr)nn1,-16.2,-4.8,3.5
C=CC1SC1OC(=O)c1ccc(C(C)CC#N)nn1 + O[N+](=O)[O-] = C=CC1SC1OC(=O)c1cc([N+](=O)[O-])c(C(C)CC#N)nn1 + O,-22.1,-20.3,14.9
C=CC1SC1OC(=O)c1ccc(C(C)CC#N)nn1 + O = C=CC1SC1O + CC(CC#N)c1ccc(C(=O)O)nn1,-1.8,-3.6,2.6